## Bonds broken and formed, calculated (gas phase, 298.15 K, bond dissociation enthalpies in kJ/mol, machine-learned potential, ±2 kJ/mol)

CSC=COCCC(C)=O + [H][H] → C + CC(=O)CCOC=CS; broken C-S in CSC=COCCC(C)=O 259.5, H-H in [H][H] 435.4; formed C-H in C 438.0, S-H in CC(=O)CCOC=CS 318.1; ΔH 694.9 - 756.1 = -61.2 kJ/mol